**Proton affinities of O=C(O)C1CCC(F)C1 (computed, gas phase, 298.15 K, ±0.02 eV)**

ion formed: atom, proton affinity (eV)
- OC(=[OH+])C1CCC(F)C1: O, 8.781
- O=C([OH2+])C1CCC(F)C1: O, 7.967